Bond dissociation enthalpy by substituent (computed, gas phase, 298.15 K, from a machine-learned potential, ±0.02 eV):

substituent,molecule,product,bond dissociation enthalpy (eV)
phenoxy,CC(COc1ccccc1)OC(=O)CC=O,C[CH]OC(=O)CC=O + [CH2]Oc1ccccc1,3.778
dimethylamino,CC(CN(C)C)OC(=O)CC=O,C[CH]OC(=O)CC=O + [CH2]N(C)C,3.546
ethynyl,C#CCC(C)OC(=O)CC=O,C#C[CH2] + C[CH]OC(=O)CC=O,3.407
H,CC(C)OC(=O)CC=O,[CH3] + C[CH]OC(=O)CC=O,3.910
silyl,CC(C[SiH3])OC(=O)CC=O,C[CH]OC(=O)CC=O + [CH2][SiH3],3.764
cyclobutyl,CC(CC1CCC1)OC(=O)CC=O,C[CH]OC(=O)CC=O + [CH2]C1CCC1,3.853
chloromethyl,CC(CCCl)OC(=O)CC=O,C[CH]OC(=O)CC=O + [CH2]CCl,3.881
allyl,C=CCCC(C)OC(=O)CC=O,[CH2]CC=C + C[CH]OC(=O)CC=O,3.940

substituent,molecule,product,bond dissociation enthalpy (eV)
tert-butyl,CC(C)(C)C(CO)CCCl,CC(C)(C)C([CH]O)CCCl + [H],4.046
methylthio,CSC(CO)CCCl,CSC([CH]O)CCCl + [H],4.085
aminomethyl,NCC(CO)CCCl,NCC([CH]O)CCCl + [H],4.039
hydroxymethyl,OCC(CO)CCCl,O[CH]C(CO)CCCl + [H],4.080
4-pyridyl,OCC(CCCl)c1ccncc1,O[CH]C(CCCl)c1ccncc1 + [H],4.112
4-aminophenyl,Nc1ccc(C(CO)CCCl)cc1,Nc1ccc(C([CH]O)CCCl)cc1 + [H],4.098
H,OCCCCCl,O[CH]CCCCl + [H],4.085